Conformers, calculated (gas phase, atoms numbered as in the SMILES, hydrogens last, ±0.004 eV):

NCc1cc(/C=C\c2conc2C(N)=O)n[nH]1:

| conformer | shape | energy above the lowest (eV) |
| --- | --- | --- |
| 1 | H18-N1-C2-C3 -167°; N1-C2-C3-C4 -153°; C4-C5-C6-C7 -176°; C6-C7-C8-C9 -5°; N11-C12-C13-N14 0° | 0.000 |
| 2 | H18-N1-C2-C3 168°; N1-C2-C3-C4 152°; C4-C5-C6-C7 -26°; C6-C7-C8-C9 -38°; N11-C12-C13-N14 6° | 0.096 |
| 3 | H18-N1-C2-C3 -75°; N1-C2-C3-C4 153°; C4-C5-C6-C7 -26°; C6-C7-C8-C9 -35°; N11-C12-C13-N14 3° | 0.097 |
| 4 | H18-N1-C2-C3 58°; N1-C2-C3-C4 85°; C4-C5-C6-C7 -171°; C6-C7-C8-C9 -10°; N11-C12-C13-N14 0° | 0.108 |

NCc1cc(/C=N\O)cnn1:

| conformer | shape | energy above the lowest (eV) |
| --- | --- | --- |
| 1 | H12-N1-C2-C3 -54°; N1-C2-C3-C4 -128°; C4-C5-C6-N7 2°; C6-N7-O8-H18 180° | 0.000 |
| 2 | H12-N1-C2-C3 75°; N1-C2-C3-C4 33°; C4-C5-C6-N7 -180°; C6-N7-O8-H18 -180° | 0.005 |
| 3 | H12-N1-C2-C3 -64°; N1-C2-C3-C4 166°; C4-C5-C6-N7 1°; C6-N7-O8-H18 180° | 0.006 |

NCc1cc(CCO)ccc1C(N)=O:

| conformer | shape | energy above the lowest (eV) |
| --- | --- | --- |
| 1 | H15-N1-C2-C3 -173°; N1-C2-C3-C4 101°; C4-C5-C6-C7 92°; C5-C6-C7-O8 -62°; C6-C7-O8-H24 63°; hydrogen bond N13-H···N1 1.97 Å | 0.000 |
| 2 | H15-N1-C2-C3 -174°; N1-C2-C3-C4 102°; C4-C5-C6-C7 -85°; C5-C6-C7-O8 -62°; C6-C7-O8-H24 59°; hydrogen bond N13-H···N1 1.97 Å | 0.010 |
| 3 | H15-N1-C2-C3 55°; N1-C2-C3-C4 -102°; C4-C5-C6-C7 -86°; C5-C6-C7-O8 68°; C6-C7-O8-H24 -170°; hydrogen bond N13-H···N1 1.96 Å | 0.050 |
| 4 | H15-N1-C2-C3 55°; N1-C2-C3-C4 -100°; C4-C5-C6-C7 -94°; C5-C6-C7-O8 -68°; C6-C7-O8-H24 170°; hydrogen bond N13-H···N1 1.98 Å | 0.070 |
| 5 | H15-N1-C2-C3 -55°; N1-C2-C3-C4 101°; C4-C5-C6-C7 137°; C5-C6-C7-O8 74°; C6-C7-O8-H24 67°; hydrogen bond N13-H···N1 1.97 Å | 0.121 |

NCc1cc(CO)c(OCCC(=O)O)cc1Cl:

| conformer | shape | energy above the lowest (eV) |
| --- | --- | --- |
| 1 | H18-N1-C2-C3 63°; N1-C2-C3-C4 105°; C4-C5-C6-O7 -105°; C5-C6-O7-H25 -60°; C5-C8-O9-C10 -160°; hydrogen bond O7-H···O13 2.14 Å | 0.000 |
| 2 | H18-N1-C2-C3 -172°; N1-C2-C3-C4 8°; C4-C5-C6-O7 -107°; C5-C6-O7-H25 -104°; C5-C8-O9-C10 -103°; hydrogen bond O7-H···O13 1.91 Å | 0.052 |
| 3 | H18-N1-C2-C3 55°; N1-C2-C3-C4 -104°; C4-C5-C6-O7 -118°; C5-C6-O7-H25 -61°; C5-C8-O9-C10 178° | 0.059 |
| 4 | H18-N1-C2-C3 -65°; N1-C2-C3-C4 -99°; C4-C5-C6-O7 -117°; C5-C6-O7-H25 -61°; C5-C8-O9-C10 176° | 0.098 |
| 5 | H18-N1-C2-C3 -63°; N1-C2-C3-C4 -96°; C4-C5-C6-O7 117°; C5-C6-O7-H25 61°; C5-C8-O9-C10 -172° | 0.149 |